Reaction enthalpies from bond strengths (calculated, isolated molecules, 298.15 K, bond dissociation enthalpies in kcal/mol, from a machine-learned potential, ±0.5 kcal/mol)

CC(CO)CCC1CC1 + methane (C) -> CCCC1CC1 + 1-propanol (CCCO): ΔH 3.8 kcal/mol
  broken: C-C in CC(CO)CCC1CC1 87.5, C-H in methane (C) 104.7
  formed: C-C in CCCC1CC1 89.4, C-H in 1-propanol (CCCO) 99.0

COCC(N)CCl + methane (C) -> chloromethane (CCl) + COCC(C)N: ΔH 4.4 kcal/mol
  broken: Cl-C in COCC(N)CCl 85.4, C-H in methane (C) 104.7
  formed: Cl-C in chloromethane (CCl) 83.6, C-H in COCC(C)N 102.1

NCc1conc1Br + chlorine (ClCl) -> hydrogen chloride (Cl) + NCc1c(Br)noc1Cl: ΔH -26.6 kcal/mol
  broken: H-C in NCc1conc1Br 118.6, Cl-Cl in chlorine (ClCl) 57.8
  formed: H-Cl in hydrogen chloride (Cl) 103.0, C-Cl in NCc1c(Br)noc1Cl 100.0